Reaction enthalpies from bond strengths (calculated, isolated molecules, 298.15 K, bond dissociation enthalpies in kcal/mol, ±0.5 kcal/mol):

BrC1CC1C1CO1 + Br (hydrogen bromide) → BrBr (bromine) + C1CC1C1CO1 (cyclopropyloxirane); broken Br-C in BrC1CC1C1CO1 78.1, Br-H in Br (hydrogen bromide) 87.2; formed Br-Br in BrBr (bromine) 46.0, C-H in C1CC1C1CO1 (cyclopropyloxirane) 109.2; ΔH 165.3 - 155.2 = 10.1 kcal/mol

O=C(C=CO)CBr + N (ammonia) → NC(=O)CBr + C=CO (vinyl alcohol); broken C-C in O=C(C=CO)CBr 106.7, N-H in N (ammonia) 107.2; formed C-N in NC(=O)CBr 99.3, C-H in C=CO (vinyl alcohol) 113.1; ΔH 213.9 - 212.4 = 1.5 kcal/mol

CC(=O)CC=CC(N)=O + S (hydrogen sulfide) → CC(=O)CS + C=CC(N)=O; broken C-C in CC(=O)CC=CC(N)=O 95.5, S-H in S (hydrogen sulfide) 90.9; formed C-S in CC(=O)CS 68.3, C-H in C=CC(N)=O 110.9; ΔH 186.4 - 179.2 = 7.2 kcal/mol